**Geometry and vibrations of C[Si](C)(C)[C@]12CCC[C@H]3CCCCC[C@@H]3[C@H]1CC2, C17H32Si, calculated (gas phase, Å, at the energy minimum)**

Harmonic vibrations (cm^-1): 41, 52, 64, 97, 134, 143, 155, 162, 175, 183, 192, 204, 207, 212, 237, 254, 261, 274, 296, 308, 328, 332, 357, 382, 414, 436, 467, 500, 514, 570, 608, 632, 677, 694, 696, 724, 750, 759, 760, 797, 800, 823, 839, 854, 857, 862, 867, 879, 886, 911, 928, 937, 965, 972, 990, 995, 1011, 1045, 1050, 1067, 1081, 1104, 1118, 1131, 1136, 1147, 1175, 1180, 1190, 1215, 1227, 1235, 1248, 1258, 1268, 1274, 1277, 1283, 1285, 1286, 1292, 1295, 1305, 1316, 1340, 1351, 1367, 1372, 1382, 1385, 1392, 1396, 1400, 1402, 1406, 1419, 1458, 1459, 1460, 1470, 1471, 1476, 1483, 1485, 1488, 1488, 1489, 1493, 1500, 1502, 1508, 1512, 2983, 2986, 2998, 3000, 3010, 3012, 3012, 3014, 3020, 3024, 3024, 3025, 3026, 3030, 3035, 3045, 3053, 3056, 3056, 3059, 3060, 3065, 3070, 3074, 3081, 3102, 3104, 3105, 3110, 3112, 3112, 3121
Zero-point energy: 287.1 kcal/mol
Entropy at 298.15 K (vibrations below 60 cm^-1 counted as 60): 595.3 J/(mol K)
Rotational constants (GHz): 0.693, 0.240, 0.223

50
C[Si](C)(C)[C@]12CCC[C@H]3CCCCC[C@@H]3[C@H]1CC2
H -4.019 2.178 -0.902
H -4.400 1.059 -3.024
H -2.175 1.937 0.487
H -2.884 -0.919 -2.738
H 4.580 -0.576 2.778
C -3.373 1.175 -2.671
H 0.558 -0.843 3.451
H -1.826 0.454 2.254
C -0.084 -2.478 -0.257
C -0.491 -0.304 -1.591
C -0.154 0.526 0.766
H -0.613 -1.669 2.421
H -0.410 1.353 2.810
C 0.881 -0.573 1.218
C -0.739 0.516 2.200
C -3.389 1.323 -1.156
H 0.108 -3.539 -0.428
C -2.019 1.512 -0.507
C 3.321 0.863 0.038
H -3.869 0.446 -0.710
H 3.324 2.093 3.026
H 4.257 1.381 0.255
Si 2.540 0.231 1.619
H 0.322 1.474 0.484
C 2.343 1.673 2.798
C 1.142 -1.840 0.391
H 3.171 -1.513 3.269
H 0.548 0.042 -1.543
H 3.939 -1.826 1.713
H -0.781 1.248 -3.071
C 3.661 -1.040 2.416
H -2.699 -0.083 -4.259
C 0.027 -0.789 2.499
C -2.531 0.014 -3.185
C -0.461 -1.837 -1.589
H -0.927 -2.437 0.437
H 1.885 -1.653 -0.393
C -1.030 0.192 -2.938
H 3.544 0.054 -0.657
C -1.190 0.234 -0.326
H 0.251 -2.163 -2.354
H -1.439 -2.216 -1.897
H -0.475 -0.345 -3.713
H -2.995 2.101 -3.114
H 2.664 1.570 -0.472
H 1.888 1.368 3.742
H 1.734 2.471 2.371
H -1.880 -0.534 0.044
H -1.437 2.254 -1.063
H 1.602 -2.563 1.072